Enthalpies of homolysis (calculated, isolated molecules, 298.15 K, from a machine-learned potential, ±0.5 kcal/mol)

C#CCC(Br)CO

bond	radicals formed	enthalpy of homolysis (kcal/mol)
C-Br	C#CC[CH]CO + bromine atom ([Br])	72.9
C-C	C#C[CH2] + OC[CH]Br	79.5
C-C	C#CC[CH]Br + [CH2]O	88.5
C-H	C#C[CH]C(Br)CO + hydrogen atom ([H])	88.6
C-O	C#CCC([CH2])Br + hydroxyl radical ([OH])	93.7
C-H	C#CCC(Br)[CH]O + hydrogen atom ([H])	94.0
C-H	C#CC[C](Br)CO + hydrogen atom ([H])	99.8
O-H	C#CCC(Br)C[O] + hydrogen atom ([H])	106.8
C-C	[C]#C + [CH2]C(Br)CO	122.4
C-H	[C]#CCC(Br)CO + hydrogen atom ([H])	133.5

COCCN(C)C(C)=O

bond	radicals formed	enthalpy of homolysis (kcal/mol)
C-C	[CH2]OC + [CH2]N(C)C(C)=O	79.2
C-O	methyl radical ([CH3]) + CC(=O)N(C)CC[O]	83.3
C-C	COCCN(C)[C]=O + methyl radical ([CH3])	86.3
C-O	methoxy radical (C[O]) + [CH2]CN(C)C(C)=O	87.4
C-N	COCC[N]C(C)=O + methyl radical ([CH3])	88.6
C-N	[CH2]COC + C[N]C(C)=O	91.0
C-N	C[N]CCOC + acetyl radical (C[C]=O)	92.0
C-H	COC[CH]N(C)C(C)=O + hydrogen atom ([H])	93.2
C-H	[CH2]N(CCOC)C(C)=O + hydrogen atom ([H])	93.6
C-H	CO[CH]CN(C)C(C)=O + hydrogen atom ([H])	95.6
C-H	[CH2]OCCN(C)C(C)=O + hydrogen atom ([H])	96.3
C-H	[CH2]C(=O)N(C)CCOC + hydrogen atom ([H])	98.7